Conformers of C#C[C@@H]1CC[C@@H]1O, calculated (gas phase, atoms numbered as in the SMILES, hydrogens last, ±0.004 eV)

conformer: shape; relative energy (eV)
1: C5-C6-O7-H15 -66°; 0.000
2: C5-C6-O7-H15 -146°; 0.063
3: C5-C6-O7-H15 -173°; 0.118
4: C5-C6-O7-H15 79°; 0.159